**Bond dissociation enthalpies (calculated, gas phase, 298.15 K, machine-learned potential, ±0.6 kcal/mol)**

**O=[N+]([O-])CCCC[N+](=O)[O-]**

| bond | radicals formed | bond dissociation enthalpy (kcal/mol) |
| --- | --- | --- |
| C-N | O=[N+][O-] + [CH2]CCC[N+](=O)[O-] | 62.3 |
| C-C | [CH2][N+](=O)[O-] + [CH2]CC[N+](=O)[O-] | 91.4 |
| C-C | [CH2]C[N+](=O)[O-] + [CH2]C[N+](=O)[O-] | 92.6 |
| C-H | O=[N+]([O-])[CH]CCC[N+](=O)[O-] + hydrogen atom ([H]) | 97.3 |
| C-H | O=[N+]([O-])C[CH]CC[N+](=O)[O-] + hydrogen atom ([H]) | 99.9 |

**CC(=O)OCNC(=O)OCCc1ccccc1**

| bond | radicals formed | bond dissociation enthalpy (kcal/mol) |
| --- | --- | --- |
| C-C | [CH2]OC(=O)NCOC(C)=O + benzyl radical ([CH2]c1ccccc1) | 78.9 |
| C-O | CC([O])=O + [CH2]NC(=O)OCCc1ccccc1 | 87.5 |
| C-H | CC(=O)OCNC(=O)OC[CH]c1ccccc1 + hydrogen atom ([H]) | 90.0 |
| C-O | CC(=O)OCNC([O])=O + [CH2]Cc1ccccc1 | 92.0 |
| C-C | methyl radical ([CH3]) + O=[C]OCNC(=O)OCCc1ccccc1 | 95.0 |
| C-H | [CH2]C(=O)OCNC(=O)OCCc1ccccc1 + hydrogen atom ([H]) | 98.5 |
| C-H | CC(=O)OCNC(=O)O[CH]Cc1ccccc1 + hydrogen atom ([H]) | 99.4 |
| C-H | CC(=O)O[CH]NC(=O)OCCc1ccccc1 + hydrogen atom ([H]) | 99.7 |
| C-N | [CH2]OC(C)=O + [NH]C(=O)OCCc1ccccc1 | 100.5 |
| C-O | CC(=O)OCN[C]=O + [O]CCc1ccccc1 | 101.5 |
| C-O | acetyl radical (C[C]=O) + [O]CNC(=O)OCCc1ccccc1 | 101.5 |
| C-C | [CH2]COC(=O)NCOC(C)=O + phenyl radical ([c]1ccccc1) | 104.8 |
| C-N | CC(=O)OC[NH] + O=[C]OCCc1ccccc1 | 105.0 |
| C-H | CC(=O)OCNC(=O)OCCc1c[c]ccc1 + hydrogen atom ([H]) | 112.1 |
| C-H | CC(=O)OCNC(=O)OCCc1[c]cccc1 + hydrogen atom ([H]) | 112.3 |
| N-H | CC(=O)OC[N]C(=O)OCCc1ccccc1 + hydrogen atom ([H]) | 112.5 |
| C-H | CC(=O)OCNC(=O)OCCc1cc[c]cc1 + hydrogen atom ([H]) | 113.0 |